## Computed reaction enthalpies from bond strengths (isolated molecules, 298.15 K, bond dissociation enthalpies in kJ/mol, from a machine-learned potential, ±2 kJ/mol)

CC(=O)NN1CCC(Cl)CC1 + N -> CN + O=CNN1CCC(Cl)CC1: ΔH 71 kJ/mol
  broken: C-C in CC(=O)NN1CCC(Cl)CC1 365, N-H in N 449
  formed: C-N in CN 352, C-H in O=CNN1CCC(Cl)CC1 391